Vibrations, computed (isolated molecules, harmonic):

CNCNc1cc(C)ccn1, C8H13N3

Harmonic vibrations (cm^-1): 44, 60, 65, 135, 180, 206, 215, 262, 291, 365, 412, 448, 452, 518, 566, 605, 678, 757, 776, 809, 816, 862, 920, 958, 984, 998, 1010, 1025, 1063, 1084, 1131, 1157, 1179, 1200, 1218, 1271, 1317, 1342, 1370, 1404, 1416, 1424, 1455, 1478, 1492, 1496, 1500, 1506, 1528, 1532, 1543, 1614, 1665, 2976, 3043, 3065, 3069, 3111, 3122, 3132, 3136, 3169, 3171, 3200, 3541, 3641
Zero-point energy: 545 kJ/mol
Entropy at 298.15 K (vibrations below 60 cm^-1 counted as 60): 438.0 J/(mol K)
Rotational constants (GHz): 2.379, 0.623, 0.574

C=C[C@H]1CCC[C@@]2(OC(=O)c3nnsn3)[C@H](CN)CCCC[C@H]12, C16H24N4O2S

Harmonic vibrations (cm^-1): 25, 27, 39, 58, 77, 93, 106, 112, 132, 156, 186, 197, 207, 225, 236, 260, 278, 288, 299, 314, 326, 341, 360, 372, 380, 416, 456, 461, 508, 517, 532, 552, 562, 592, 621, 635, 674, 684, 728, 793, 805, 820, 822, 828, 846, 861, 875, 880, 883, 897, 918, 936, 938, 948, 961, 980, 1001, 1008, 1016, 1024, 1055, 1070, 1079, 1089, 1104, 1113, 1117, 1128, 1144, 1154, 1173, 1196, 1209, 1215, 1230, 1245, 1246, 1257, 1272, 1288, 1296, 1318, 1323, 1326, 1338, 1347, 1352, 1366, 1375, 1379, 1383, 1388, 1391, 1394, 1400, 1404, 1410, 1436, 1463, 1484, 1487, 1490, 1494, 1494, 1504, 1504, 1512, 1532, 1659, 1691, 1790, 3005, 3008, 3012, 3013, 3030, 3035, 3039, 3041, 3051, 3053, 3063, 3066, 3078, 3082, 3089, 3095, 3096, 3114, 3117, 3123, 3141, 3232, 3491, 3578
Zero-point energy: 1046 kJ/mol
Entropy at 298.15 K (vibrations below 60 cm^-1 counted as 60): 632.3 J/(mol K)
Rotational constants (GHz): 0.318, 0.190, 0.149

N#CC[C@H]1NC(=O)[C@H]1c1ccccc1, C11H10N2O

Harmonic vibrations (cm^-1): 33, 54, 61, 77, 114, 148, 220, 280, 348, 368, 396, 410, 414, 487, 507, 552, 608, 628, 705, 712, 744, 790, 817, 862, 881, 929, 936, 969, 991, 995, 1010, 1021, 1029, 1053, 1103, 1113, 1160, 1175, 1191, 1205, 1216, 1240, 1274, 1317, 1334, 1344, 1369, 1392, 1412, 1465, 1486, 1536, 1631, 1654, 1858, 2297, 3066, 3072, 3092, 3120, 3167, 3183, 3191, 3200, 3210, 3615
Zero-point energy: 495 kJ/mol
Entropy at 298.15 K (vibrations below 60 cm^-1 counted as 60): 463.8 J/(mol K)
Rotational constants (GHz): 1.003, 0.508, 0.397

OC[C@]1(C#Cc2ccncc2Cc2ccc[nH]2)CCCO1, C17H18N2O2

Harmonic vibrations (cm^-1): 10, 39, 49, 57, 65, 82, 97, 114, 126, 153, 193, 210, 240, 270, 282, 301, 316, 352, 369, 420, 441, 474, 520, 539, 561, 582, 587, 601, 624, 648, 652, 681, 717, 719, 735, 785, 799, 813, 845, 853, 863, 875, 892, 897, 914, 923, 949, 950, 975, 993, 1004, 1010, 1048, 1054, 1072, 1074, 1117, 1119, 1134, 1155, 1164, 1179, 1202, 1216, 1223, 1234, 1256, 1260, 1264, 1279, 1307, 1319, 1336, 1337, 1349, 1354, 1389, 1396, 1425, 1443, 1449, 1472, 1483, 1491, 1501, 1504, 1507, 1522, 1534, 1590, 1614, 1634, 2288, 3037, 3038, 3040, 3062, 3074, 3098, 3108, 3113, 3128, 3141, 3160, 3181, 3209, 3240, 3254, 3273, 3596, 3813
Zero-point energy: 844 kJ/mol
Entropy at 298.15 K (vibrations below 60 cm^-1 counted as 60): 590.1 J/(mol K)
Rotational constants (GHz): 0.432, 0.227, 0.172

O=C(O)[C@H]1C=C(c2ccc([N+](=O)[O-])cc2)C1, C11H9NO4

Harmonic vibrations (cm^-1): 28, 34, 39, 58, 88, 96, 198, 216, 250, 269, 341, 412, 417, 422, 466, 519, 527, 534, 593, 625, 638, 697, 721, 750, 759, 793, 848, 864, 865, 877, 923, 972, 984, 987, 997, 1033, 1038, 1076, 1119, 1129, 1134, 1162, 1193, 1196, 1211, 1261, 1294, 1312, 1335, 1346, 1384, 1404, 1441, 1478, 1531, 1582, 1638, 1651, 1666, 1816, 3068, 3082, 3133, 3193, 3194, 3210, 3236, 3236, 3769
Zero-point energy: 487 kJ/mol
Entropy at 298.15 K (vibrations below 60 cm^-1 counted as 60): 495.5 J/(mol K)
Rotational constants (GHz): 2.022, 0.189, 0.180

CO[C@H]1CC[C@@H](C(=O)O)C1, C7H12O3

Harmonic vibrations (cm^-1): 28, 76, 116, 137, 215, 238, 293, 309, 401, 446, 456, 550, 613, 657, 715, 776, 805, 831, 878, 932, 959, 971, 999, 1026, 1076, 1112, 1146, 1165, 1184, 1188, 1196, 1231, 1260, 1263, 1303, 1323, 1330, 1348, 1366, 1386, 1404, 1475, 1483, 1491, 1504, 1512, 1523, 1807, 3004, 3016, 3056, 3061, 3072, 3080, 3087, 3121, 3136, 3139, 3140, 3777
Zero-point energy: 498 kJ/mol
Entropy at 298.15 K (vibrations below 60 cm^-1 counted as 60): 408.0 J/(mol K)
Rotational constants (GHz): 1.836, 1.223, 0.921